Calculated positions (Å), relaxed positions (Å), forces (kJ/mol/Å, ±0.9) and work on the way back, half of force times distance (kJ/mol), distorted molecules. Atoms in the order of the SMILES, hydrogens last

## CC(=O)O[SiH2]Cc1cccs1

atom x y z x0 y0 z0 Fx Fy Fz work
C1 1.815 -2.244 0.133 1.861 -2.199 0.014 -23.2 358.6 -563.1 41.0
C2 1.819 -0.727 -0.346 1.805 -0.754 -0.367 155.7 258.0 134.5 -6.0
O3 2.355 0.297 0.235 2.353 0.148 0.219 -204.2 -416.5 -215.6 33.0
O4 1.130 -0.547 -1.535 1.043 -0.533 -1.453 88.8 19.4 180.8 3.7
Si5 0.791 1.110 -1.873 0.738 1.064 -1.885 -319.4 -284.6 -142.1 15.9
C6 0.043 1.906 -0.459 -0.089 1.979 -0.475 -970.6 88.3 -305.4 69.7
C7 -1.178 1.242 0.367 -1.045 1.095 0.262 356.3 -50.1 -237.0 39.8
C8 -0.893 0.390 1.367 -0.821 0.389 1.414 104.2 83.5 189.5 8.2
C9 -1.946 -0.401 1.733 -1.930 -0.419 1.795 -63.5 -196.1 207.1 7.7
C10 -3.026 -0.327 0.897 -2.975 -0.321 0.924 -20.8 -214.8 164.4 1.0
S11 -2.558 0.643 -0.326 -2.616 0.756 -0.360 -259.8 220.5 -369.2 26.3
H12 0.814 -2.438 0.244 0.861 -2.519 0.303 -209.8 -105.1 22.2 0.0
H13 2.309 -2.774 -0.690 2.166 -2.795 -0.842 -90.4 -5.8 -44.0 9.9
H14 2.407 -2.525 0.848 2.550 -2.335 0.840 280.5 -46.2 472.0 13.8
H15 1.860 1.800 -2.331 1.979 1.728 -2.316 226.3 128.4 -84.9 8.2
H16 -0.288 0.933 -3.068 -0.186 0.916 -3.019 130.3 21.4 139.8 9.9
H17 -0.664 2.945 -0.800 -0.595 2.858 -0.882 226.1 -245.2 -0.6 18.5
H18 0.632 2.333 0.139 0.680 2.329 0.212 465.3 275.2 482.5 28.2
H19 0.030 0.486 1.877 0.106 0.454 1.963 67.6 -22.4 57.2 5.4
H20 -1.916 -1.072 2.593 -1.950 -1.036 2.680 -7.5 27.0 -18.8 -0.2
H21 -3.916 -0.983 1.041 -3.934 -0.805 0.972 68.4 106.5 -69.5 11.3

Sum of the work: 345.1 kJ/mol. Energy above the relaxed shape: 356.7 kJ/mol

## NC(=O)/C=N/C(=O)CS

atom x y z x0 y0 z0 Fx Fy Fz work
N1 2.602 0.779 -0.972 2.596 0.727 -0.973 -308.2 -179.3 66.1 5.6
C2 1.690 -0.053 -1.603 1.684 -0.029 -1.616 62.7 179.4 1.3 2.0
O3 1.734 -0.351 -2.777 1.737 -0.353 -2.787 15.6 -34.3 -1.4 0.1
C4 0.513 -0.435 -0.773 0.526 -0.479 -0.769 3.2 -117.6 -65.8 2.5
N5 0.463 -0.132 0.441 0.443 -0.141 0.451 -2.6 -19.5 147.5 0.9
C6 -0.593 -0.630 1.231 -0.640 -0.600 1.227 -180.3 159.5 19.3 6.6
O7 -0.714 -1.716 1.720 -0.674 -1.708 1.700 82.3 -60.8 -16.4 1.6
C8 -1.723 0.415 1.469 -1.717 0.430 1.454 201.1 179.7 -148.4 3.1
S9 -2.826 0.461 0.003 -2.815 0.480 0.011 30.2 4.8 34.7 0.4
H10 2.476 0.927 0.013 2.487 0.908 0.008 25.0 9.7 -2.7 0.1
H11 3.385 1.034 -1.460 3.415 1.026 -1.465 202.5 68.9 -105.1 3.0
H12 -0.212 -1.107 -1.242 -0.202 -1.102 -1.284 11.0 26.1 -15.0 0.4
H13 -2.262 0.189 2.344 -2.273 0.183 2.353 -53.2 -30.9 93.5 0.8
H14 -1.261 1.482 1.534 -1.290 1.428 1.536 -85.1 -176.8 -8.2 6.0
H15 -3.272 -0.789 0.145 -3.277 -0.768 0.152 -4.2 -8.9 0.7 -0.1

Sum of the work: 32.7 kJ/mol. Energy above the relaxed shape: 33.6 kJ/mol